Calculated proton affinities (isolated molecules, 298.15 K, ±0.6 kcal/mol):

O=C(CC1CSCN1C=NO)c1cccnc1

ion formed	atom	proton affinity (kcal/mol)
O=C(CC1CSCN1C=[NH+]O)c1cccnc1	N	226.0
O=C(CC1CSCN1C=NO)c1ccc[nH+]c1	N	225.9
O=C(CC1C[SH+]CN1C=NO)c1cccnc1	S	203.2

O=C(CC1NC(O)CCS1)C1CCc2cnccc21

ion formed	atom	proton affinity (kcal/mol)
O=C(CC1NC(O)CCS1)C1CCc2c[nH+]ccc21	N	232.2
O=C(CC1[NH2+]C(O)CCS1)C1CCc2cnccc21	N	227.0
O=C(CC1NC(O)CC[SH+]1)C1CCc2cnccc21	S	210.9

O=C(CC1NCCN1)C1CCC2CNCOC21

ion formed	atom	proton affinity (kcal/mol)
O=C(CC1NCC[NH2+]1)C1CCC2CNCOC21	N	241.6
O=C(CC1NCCN1)C1CCC2C[NH2+]COC21	N	229.7

O=C(CCC(Oc1cncs1)c1nnc(F)[nH]1)c1ccccc1

ion formed	atom	proton affinity (kcal/mol)
O=C(CCC(Oc1cncs1)c1[nH]c(F)n[nH+]1)c1ccccc1	N	227.4
O=C(CCC(Oc1c[nH+]cs1)c1nnc(F)[nH]1)c1ccccc1	N	224.6
O=C(CCC(Oc1cncs1)c1n[nH+]c(F)[nH]1)c1ccccc1	N	222.1

O=C(CCCO)c1cccnn1

ion formed	atom	proton affinity (kcal/mol)
O=C(CCCO)c1cccn[nH+]1	N	223.6
O=C(CCCO)c1ccc[nH+]n1	N	219.2
OCCCC(=[OH+])c1cccnn1	O	208.3

O=C(CCNc1ncn[nH]1)N1CCCCC1

ion formed	atom	proton affinity (kcal/mol)
O=C(CCNc1[nH]nc[nH+]1)N1CCCCC1	N	236.6
O=C(CCNc1nc[nH+][nH]1)N1CCCCC1	N	234.9
[OH+]=C(CCNc1ncn[nH]1)N1CCCCC1	O	228.4
O=C(CC[NH2+]c1ncn[nH]1)N1CCCCC1	N	221.7

O=C(CCO)C1(C(F)F)CNC1

ion formed	atom	proton affinity (kcal/mol)
O=C(CCO)C1(C(F)F)C[NH2+]C1	N	225.8
OCCC(=[OH+])C1(C(F)F)CNC1	O	204.6